# Computed reaction energies (isolated molecules, 298.15 K, ±2 kJ/mol)

reaction,type,reaction enthalpy (kJ/mol),Gibbs energy of reaction (kJ/mol)
ON=Cc1conn1 + methane (C) → C=NO + Cc1conn1,exchange of groups with methane,31,20
ON=Cc1conn1 + hydrogen ([H][H]) → ONCc1conn1,hydrogenation of the C=N bond,-47,-14
ON=Cc1conn1 + chlorine (ClCl) → ON=Cc1nnoc1Cl + hydrogen chloride (Cl),chlorination of the aromatic ring,-91,-91
ON=Cc1conn1 + nitric acid (O[N+](=O)[O-]) → O=[N+]([O-])c1onnc1C=NO + water (O),nitration of the aromatic ring with nitric acid,-57,-53